Isomers (calculated, isolated molecules, 298.15 K)

**C8H8O4 (±0.5 kcal/mol)**

{"isomer": "O=C(COc1ccccc1)OO", "enthalpy_above_the_lowest_of_these_kcal_per_mol": 51.4}
{"isomer": "CC(=O)OCC(=O)c1ccco1", "enthalpy_above_the_lowest_of_these_kcal_per_mol": 0.0}
{"isomer": "O=CCC(=O)OCc1ccco1", "enthalpy_above_the_lowest_of_these_kcal_per_mol": 9.0}
{"isomer": "O=C(O)Cc1ccc([C@@H]2CO2)o1", "enthalpy_above_the_lowest_of_these_kcal_per_mol": 19.2}

**C6H6O3S (±0.5 kcal/mol)**

{"isomer": "COC(=O)c1cc(S)co1", "enthalpy_above_the_lowest_of_these_kcal_per_mol": 20.7}
{"isomer": "CC(=O)c1cc(O)oc1S", "enthalpy_above_the_lowest_of_these_kcal_per_mol": 20.1}
{"isomer": "COC(=O)c1ccc(O)s1", "enthalpy_above_the_lowest_of_these_kcal_per_mol": 9.9}
{"isomer": "CC(=O)Oc1cscc1O", "enthalpy_above_the_lowest_of_these_kcal_per_mol": 9.9}
{"isomer": "O=C(O)c1ccc(CO)s1", "enthalpy_above_the_lowest_of_these_kcal_per_mol": 0.0}
{"isomer": "COc1cscc1C(=O)O", "enthalpy_above_the_lowest_of_these_kcal_per_mol": 8.8}

**C12H16O (±0.6 kcal/mol)**

{"isomer": "C1=C[C@H]([C@@H]2CO2)C=C[C@@H]1C1CCC1", "enthalpy_above_the_lowest_of_these_kcal_per_mol": 46.4}
{"isomer": "CC(=O)C[C@H]1C=C[C@H](C2CC2)C=C1", "enthalpy_above_the_lowest_of_these_kcal_per_mol": 19.0}
{"isomer": "CC[C@@H]1C=CCC[C@H]1c1ccco1", "enthalpy_above_the_lowest_of_these_kcal_per_mol": 0.0}
{"isomer": "CC(C)(C)C1=C[C@@H](c2ccco2)C1", "enthalpy_above_the_lowest_of_these_kcal_per_mol": 21.3}
{"isomer": "CC(C)(C)[C@H]1[C@@H]2[C@@H](c3ccco3)[C@@H]21", "enthalpy_above_the_lowest_of_these_kcal_per_mol": 40.5}

**C13H20O3 (±0.7 kcal/mol)**

{"isomer": "COC(COc1ccccc1)(OC)C(C)C", "enthalpy_above_the_lowest_of_these_kcal_per_mol": 7.1}
{"isomer": "COc1ccc(COCOCC(C)C)cc1", "enthalpy_above_the_lowest_of_these_kcal_per_mol": 6.6}
{"isomer": "O=C(CC1CCCCC1)[C@@H]1CO[C@@H]2CO[C@@H]21", "enthalpy_above_the_lowest_of_these_kcal_per_mol": 9.9}
{"isomer": "COC(CCO)(CCc1ccccc1)OC", "enthalpy_above_the_lowest_of_these_kcal_per_mol": 0.0}

**C10H17N (±0.2 kcal/mol)**

{"isomer": "C=C[C@@H](N/C=C\\CC)C1CC1", "enthalpy_above_the_lowest_of_these_kcal_per_mol": 0.9}
{"isomer": "C=C[C@@H](N/C=C/CC)C1CC1", "enthalpy_above_the_lowest_of_these_kcal_per_mol": 0.0}

**C12H13NO5 (±0.3 kcal/mol)**

{"isomer": "O=C(/C=C\\c1ccc([N+](=O)[O-])cc1)OCCCO", "enthalpy_above_the_lowest_of_these_kcal_per_mol": 3.7}
{"isomer": "O=C(/C=C/c1ccc([N+](=O)[O-])cc1)OCCCO", "enthalpy_above_the_lowest_of_these_kcal_per_mol": 0.0}

**C7H13BO4 (±0.2 kcal/mol)**

{"isomer": "CC(=O)O[C@@H]1CC[C@@H](B(O)O)C1", "enthalpy_above_the_lowest_of_these_kcal_per_mol": 0.1}
{"isomer": "CC(=O)O[C@@H]1CC[C@H](B(O)O)C1", "enthalpy_above_the_lowest_of_these_kcal_per_mol": 0.0}

**C6H15BO (±0.4 kcal/mol)**

{"isomer": "CC(C)BCCCO", "enthalpy_above_the_lowest_of_these_kcal_per_mol": 0.0}
{"isomer": "COCCBC(C)C", "enthalpy_above_the_lowest_of_these_kcal_per_mol": 8.4}